Computed bonds broken and formed (isolated molecules, 298.15 K, bond dissociation enthalpies in kJ/mol, ±2 kJ/mol)

N#Cc1ccc(C(=O)C=O)cc1 + ammonia, N → Nc1ccc(C(=O)C=O)cc1 + hydrogen cyanide, C#N: ΔH 26.6 kJ/mol
  broken: C-C in N#Cc1ccc(C(=O)C=O)cc1 552.8, N-H in ammonia, N 448.6
  formed: C-N in Nc1ccc(C(=O)C=O)cc1 446.5, C-H in hydrogen cyanide, C#N 528.3

NC(=O)C(=O)C(=O)C1CCC1 + hydrogen, [H][H] → O=CC(=O)C(=O)C1CCC1 + ammonia, N: ΔH 39.0 kJ/mol
  broken: C-N in NC(=O)C(=O)C(=O)C1CCC1 383.4, H-H in hydrogen, [H][H] 435.4
  formed: C-H in O=CC(=O)C(=O)C1CCC1 331.2, N-H in ammonia, N 448.6

NC(=O)C(=O)C=O + chloromethane, CCl → CC(=O)C=O + NC(=O)Cl: ΔH -52.0 kJ/mol
  broken: C-C in NC(=O)C(=O)C=O 304.8, C-Cl in chloromethane, CCl 349.7
  formed: C-C in CC(=O)C=O 353.3, C-Cl in NC(=O)Cl 353.2

NC(=O)C(=O)CC(=O)O + water, O → malonic acid, O=C(O)CC(=O)O + formamide, NC=O: ΔH -16.5 kJ/mol
  broken: C-C in NC(=O)C(=O)CC(=O)O 338.2, O-H in water, O 496.4
  formed: C-O in malonic acid, O=C(O)CC(=O)O 458.5, C-H in formamide, NC=O 392.6

NCC(=O)C(=O)F + hydrogen fluoride, F → NF + CC(=O)C(=O)F: ΔH 209.9 kJ/mol
  broken: N-C in NCC(=O)C(=O)F 329.4, F-H in hydrogen fluoride, F 570.3
  formed: N-F in NF 291.8, C-H in CC(=O)C(=O)F 398.0